## Bond strengths, computed (isolated molecules, 298.15 K, some bonds left out, from a machine-learned potential, ±0.02 eV)

### CSC=NOC(C)=O

bond	radicals formed	bond dissociation enthalpy (eV)
C-S	[CH3] + CC(=O)ON=C[S]	3.202
C-S	C[S] + [CH]=NOC(C)=O	3.571
N-O	CSC=[N] + CC([O])=O	2.140
C-O	CSC=N[O] + C[C]=O	3.249
C-C	CSC=NO[C]=O + [CH3]	3.978
C-H	[CH2]SC=NOC(C)=O + [H]	4.157
C-H	CS[C]=NOC(C)=O + [H]	4.461
C-H	[CH2]C(=O)ON=CSC + [H]	4.273

### O=C(CCF)ON=CS

bond	radicals formed	bond dissociation enthalpy (eV)
C-C	O=[C]ON=CS + [CH2]CF	4.010
C-C	[CH2]C(=O)ON=CS + [CH2]F	3.809
C-F	[CH2]CC(=O)ON=CS + [F]	4.905
C-O	O=[C]CCF + [O]N=CS	3.291
N-O	[O]C(=O)CCF + [N]=CS	2.287
C-S	[CH]=NOC(=O)CCF + [SH]	3.659
C-H	O=C([CH]CF)ON=CS + [H]	4.159
C-H	O=C(C[CH]F)ON=CS + [H]	4.354
C-H	O=C(CCF)ON=[C]S + [H]	4.556
S-H	O=C(CCF)ON=C[S] + [H]	3.814

### C#CCC(=O)OO

bond	radicals formed	bond dissociation enthalpy (eV)
C-C	[C]#C + [CH2]C(=O)OO	5.103
C-O	C#CC[C]=O + [O]O	3.524
O-O	C#CCC([O])=O + [OH]	1.958
C-H	[C]#CCC(=O)OO + [H]	5.817
C-H	C#C[CH]C(=O)OO + [H]	3.700
O-H	C#CCC(=O)O[O] + [H]	4.177

### CC(C)(C)CC(=O)OO

bond	radicals formed	bond dissociation enthalpy (eV)
C-C	[CH3] + C[C](C)CC(=O)OO	3.786
C-C	C[C](C)C + [CH2]C(=O)OO	3.639
C-O	CC(C)(C)C[C]=O + [O]O	3.584
O-O	CC(C)(C)CC([O])=O + [OH]	1.993
C-H	[CH2]C(C)(C)CC(=O)OO + [H]	4.453
C-H	CC(C)(C)[CH]C(=O)OO + [H]	4.128
O-H	CC(C)(C)CC(=O)O[O] + [H]	4.219

### CC(C)CC(=O)OO

bond	radicals formed	bond dissociation enthalpy (eV)
C-C	[CH3] + C[CH]CC(=O)OO	3.876
C-C	C[CH]C + [CH2]C(=O)OO	3.704
C-O	CC(C)C[C]=O + [O]O	3.602
O-O	CC(C)CC([O])=O + [OH]	2.005
C-H	[CH2]C(C)CC(=O)OO + [H]	4.427
C-H	C[C](C)CC(=O)OO + [H]	4.221
C-H	CC(C)[CH]C(=O)OO + [H]	4.109
O-H	CC(C)CC(=O)O[O] + [H]	4.204